# Conformers (calculated, isolated molecules, atoms numbered as in the SMILES, hydrogens last, from a machine-learned potential, ±0.4 kJ/mol)

## Fc1cccc(Oc2cccc(C#Cc3conn3)c2)c1

conformer	shape	energy above the lowest (kJ/mol)
1	C5-C6-O7-C8 -35°; C6-O7-C8-C9 -46°	0.0
2	C5-C6-O7-C8 -35°; C6-O7-C8-C9 140°	0.1
3	C5-C6-O7-C8 -142°; C6-O7-C8-C9 -147°	1.0
4	C5-C6-O7-C8 -35°; C6-O7-C8-C9 -46°	1.0
5	C5-C6-O7-C8 91°; C6-O7-C8-C9 1°	1.3

## Fc1cccc2c1C[C@H](NC1CCCCC1)CC2

conformer	shape	energy above the lowest (kJ/mol)
1	C8-C9-N10-C11 135°; C9-N10-C11-C12 61°; N10 on C11 equatorial	0.0
2	C8-C9-N10-C11 164°; C9-N10-C11-C12 -67°; N10 on C11 equatorial	0.2
3	C8-C9-N10-C11 174°; C9-N10-C11-C12 178°	12.3
4	C8-C9-N10-C11 58°; C9-N10-C11-C12 63°	13.4
5	C8-C9-N10-C11 160°; C9-N10-C11-C12 167°	13.6

## Fc1cccc2c1C[C@H]1[C@H](CCC[C@H]1S)C2

conformer	shape	energy above the lowest (kJ/mol)
1	C13-C14-S15-H31 56°; C8 on C9 axial; C16 on C10 equatorial; S15 on C14 equatorial	0.0
2	C13-C14-S15-H31 -64°; C8 on C9 axial; C16 on C10 equatorial; S15 on C14 equatorial	2.5